Computed bonds broken and formed (gas phase, 298.15 K, bond dissociation enthalpies in kJ/mol, machine-learned potential, ±2 kJ/mol):

CC(C)c1nc(N)c[nH]1 + [H][H] (hydrogen) -> CCC (propane) + Nc1c[nH]cn1
Broken: C-C in CC(C)c1nc(N)c[nH]1 452, H-H in [H][H] (hydrogen) 435
Formed: C-H in CCC (propane) 412, C-H in Nc1c[nH]cn1 490
ΔH = 887 - 902 = -15 kJ/mol